## Conformers of C=CC/N=C\COC(C)=O (computed, gas phase, atoms numbered as in the SMILES, hydrogens last, ±0.004 eV)

conformer	shape	energy above the lowest (eV)
1	C1-C2-C3-N4 4°; C2-C3-N4-C5 -80°; N4-C5-C6-O7 -132°; C5-C6-O7-C8 80°; C6-O7-C8-C9 -178°	0.000
2	C1-C2-C3-N4 -130°; C2-C3-N4-C5 113°; N4-C5-C6-O7 -60°; C5-C6-O7-C8 -67°; C6-O7-C8-C9 178°	0.007